# Computed proton affinities of CC1CN(F)CCO1 (gas phase, 298.15 K, from a machine-learned potential, ±1.9 kJ/mol)

| ion formed | atom | proton affinity (kJ/mol) |
| --- | --- | --- |
| CC1C[NH+](F)CCO1 | N | 860 |
| CC1CN(F)CC[OH+]1 | O | 795 |